Calculated tautomeric equilibria (isolated molecules, 298.15 K, machine-learned potential, ±2 kJ/mol):

tautomer A	tautomer B	ΔH (A to B) (kJ/mol)	ΔG (A to B) (kJ/mol)	B at equilibrium (%)
CC(=O)Oc1cc(C(N)=O)no1	C=C(O)Oc1cc(C(=N)O)no1	162.4	166.2	<1
CC(=O)Oc1cc(C(N)=O)no1	C=C(O)Oc1cc(C(N)=O)no1	109.2	110.5	<1
CC(=O)Oc1cc(C(N)=O)no1	CC(=O)Oc1cc(C(=N)O)no1	53.1	55.7	<1